# Interaction energies (calculated, gas phase, molecules kept rigid in the shapes that they have in contact, zero with the same shapes far apart, from a machine-learned potential, ±0.4 kJ/mol)

## C=NCC(N)=O and CC(N)=O, H···O

distance (Å): energy (kJ/mol)
- 1.44: -22
- 1.64: -59
- 1.84: -67
- 2.04: -63
- 2.24: -55
- 2.54: -42
- 2.84: -31
- 3.34: -19
- 3.84: -12
- 4.84: -6
- 5.84: -3
- 7.84: -1

## CS(C)=O and FF, O···F

- 2.12: -2
- 2.32: -9
- 2.52: -10
- 2.72: -10
- 2.92: -8
- 3.22: -6
- 3.52: -4
- 4.02: -2
- 4.52: -1
- 5.52: 0
- 6.52: 0
- 8.52: 0

## CC(=O)O and Clc1ccccc1, O···C

- 2.90: -9
- 3.10: -17
- 3.30: -18
- 3.50: -17
- 3.70: -15
- 4.00: -12
- 4.30: -9
- 4.80: -5
- 5.30: -3
- 6.30: -1
- 7.30: -1
- 9.30: 0

## OC1=NOCC1 and F, N···H

- 1.30: -13
- 1.50: -51
- 1.70: -59
- 1.90: -55
- 2.10: -46
- 2.40: -33
- 2.70: -23
- 3.20: -12
- 3.70: -7
- 4.70: -2
- 5.70: -1
- 7.70: 0